# Computed effects of one substituent (gas phase, 298.15 K)

## Addition of bromine to the C=C bond with BrBr (±0.04 eV)

| substituent | molecule | product | reaction enthalpy (eV) |
| --- | --- | --- | --- |
| trimethylsilyl | C[Si](C)(C)C1C=C1Oc1ccccc1 | C[Si](C)(C)C1C(Br)C1(Br)Oc1ccccc1 | -2.352 |
| methyl | CC1C=C1Oc1ccccc1 | CC1C(Br)C1(Br)Oc1ccccc1 | -2.155 |
| H | C1=C(Oc2ccccc2)C1 | BrC1CC1(Br)Oc1ccccc1 | -2.143 |
| 4-methylphenyl | Cc1ccc(C2C=C2Oc2ccccc2)cc1 | Cc1ccc(C2C(Br)C2(Br)Oc2ccccc2)cc1 | -2.076 |
| ethynyl | C#CC1C=C1Oc1ccccc1 | C#CC1C(Br)C1(Br)Oc1ccccc1 | -2.051 |
| 4-pyridyl | C1=C(Oc2ccccc2)C1c1ccncc1 | BrC1C(c2ccncc2)C1(Br)Oc1ccccc1 | -1.994 |
| difluoromethyl | FC(F)C1C=C1Oc1ccccc1 | FC(F)C1C(Br)C1(Br)Oc1ccccc1 | -1.944 |

## Deprotonation enthalpy (±0.02 eV)

| substituent | molecule | product | deprotonation enthalpy (eV) |
| --- | --- | --- | --- |
| formyl | CC(=O)NCOC(=O)C(N)C=O | CC(=O)NCOC(=O)C([NH-])C=O | 16.093 |
| hydroxy | CC(=O)NCOC(=O)C(N)O | CC(=O)NCOC(=O)C([NH-])O | 16.122 |
| acetyl | CC(=O)NCOC(=O)C(N)C(C)=O | CC(=O)NCOC(=O)C([NH-])C(C)=O | 16.214 |
| methoxycarbonyl | COC(=O)C(N)C(=O)OCNC(C)=O | COC(=O)C([NH-])C(=O)OCNC(C)=O | 16.302 |
| vinyl | C=CC(N)C(=O)OCNC(C)=O | C=CC([NH-])C(=O)OCNC(C)=O | 16.409 |
| tert-butyl | CC(=O)NCOC(=O)C(N)C(C)(C)C | CC(=O)NCOC(=O)C([NH-])C(C)(C)C | 16.418 |
| cyclopropyl | CC(=O)NCOC(=O)C(N)C1CC1 | CC(=O)NCOC(=O)C([NH-])C1CC1 | 16.428 |
| aminomethyl | CC(=O)NCOC(=O)C(N)CN | CC(=O)NCOC(=O)C([NH-])CN | 16.488 |

## Proton affinity (±0.019 eV)

| substituent | molecule | product | proton affinity (eV) |
| --- | --- | --- | --- |
| bromo | O=C=C(Cl)CBr | [OH+]=C=C(Cl)CBr | 6.601 |
| H | CC(Cl)=C=O | CC(Cl)=C=[OH+] | 6.894 |
| methyl | CCC(Cl)=C=O | CCC(Cl)=C=[OH+] | 6.976 |
| isopropyl | CC(C)CC(Cl)=C=O | CC(C)CC(Cl)=C=[OH+] | 7.052 |
| fluoromethyl | O=C=C(Cl)CCF | [OH+]=C=C(Cl)CCF | 7.087 |
| trimethylsilyl | C[Si](C)(C)CC(Cl)=C=O | C[Si](C)(C)CC(Cl)=C=[OH+] | 7.292 |